## Isomers (calculated, isolated molecules, 298.15 K, ±0.2 kcal/mol)

### C12H17P

isomer: ΔH relative to the lowest isomer listed (kcal/mol)
CC/C=C/c1cccc(P(C)C)c1: 0.0
CC/C=C\c1cccc(P(C)C)c1: 1.4

### C10H18O2

COC[C@@H]1CC[C@@H]([C@H]2CO2)CC1: 0.0
COC[C@@H]1CC[C@H]([C@H]2CO2)CC1: 1.7

### C7H17FN4S

CSCC[C@@]1(F)NC[C@H](NN)CN1: 0.0
CSCC[C@@]1(F)NC[C@@H](NN)CN1: 3.5

### C10H18N2O

CC(=O)N[C@]12CCC[C@H]1CNCC2: 0.0
CC(=O)N[C@]12CCC[C@@H]1CNCC2: 1.8